**Calculated reaction thermochemistry (gas phase, 298.15 K, ±3 kJ/mol)**

| reaction | reaction enthalpy (kJ/mol) | ΔG (kJ/mol) |
| --- | --- | --- |
| NC(=O)C1CC(C=O)CO1 + CO → COC(O)C1COC(C(N)=O)C1 | -53 | 0 |
| NC(=O)C1CC(C=O)CO1 + NO → NC(=O)C1CC(C=NO)CO1 + O | -55 | -50 |